Conformers (calculated, isolated molecules, atoms numbered as in the SMILES, hydrogens last, ±0.004 eV)

CCC[SiH2]CC(=O)O

conformer	shape	energy above the lowest (eV)
1	C1-C2-C3-Si4 179°; C2-C3-Si4-C5 60°; C3-Si4-C5-C6 57°; Si4-C5-C6-O7 89°; C5-C6-O8-H20 178°	0.000
2	C1-C2-C3-Si4 61°; C2-C3-Si4-C5 49°; C3-Si4-C5-C6 57°; Si4-C5-C6-O7 -86°; C5-C6-O8-H20 -177°	0.010
3	C1-C2-C3-Si4 -179°; C2-C3-Si4-C5 -176°; C3-Si4-C5-C6 66°; Si4-C5-C6-O7 -80°; C5-C6-O8-H20 -177°	0.011
4	C1-C2-C3-Si4 179°; C2-C3-Si4-C5 179°; C3-Si4-C5-C6 178°; Si4-C5-C6-O7 88°; C5-C6-O8-H20 177°	0.038
5	C1-C2-C3-Si4 -179°; C2-C3-Si4-C5 -54°; C3-Si4-C5-C6 -61°; Si4-C5-C6-O7 6°; C5-C6-O8-H20 -180°	0.063

CS(=O)(=O)[C@@H]1OCCC[C@@H]1[C@@H](S)c1cccc(C(F)F)c1

conformer	shape	energy above the lowest (eV)
1	C1-S2-C5-O6 -49°; C9-C10-C11-S12 51°; C10-C11-S12-H34 164°; C10-C11-C13-C14 -57°; C16-C17-C18-F19 47°; S2 on C5 axial; C11 on C10 equatorial	0.000
2	C1-S2-C5-O6 -50°; C9-C10-C11-S12 50°; C10-C11-S12-H34 163°; C10-C11-C13-C14 -60°; C16-C17-C18-F19 63°; S2 on C5 axial; C11 on C10 equatorial	0.001
3	C1-S2-C5-O6 -48°; C9-C10-C11-S12 53°; C10-C11-S12-H34 -72°; C10-C11-C13-C14 124°; C16-C17-C18-F19 147°; S2 on C5 axial; C11 on C10 equatorial	0.039
4	C1-S2-C5-O6 -65°; C9-C10-C11-S12 -61°; C10-C11-S12-H34 -64°; C10-C11-C13-C14 83°; C16-C17-C18-F19 31°; S2 on C5 equatorial; C11 on C10 axial	0.140
5	C1-S2-C5-O6 -54°; C9-C10-C11-S12 53°; C10-C11-S12-H34 169°; C10-C11-C13-C14 121°; C16-C17-C18-F19 -23°	0.157

CSc1cnccc1C=O

conformer	shape	energy above the lowest (eV)
1	C1-S2-C3-C4 -108°; C7-C8-C9-O10 10°	0.000
2	C1-S2-C3-C4 64°; C7-C8-C9-O10 6°	0.016
3	C1-S2-C3-C4 116°; C7-C8-C9-O10 -172°	0.079

COCc1cc(-c2ccc(Cl)cc2)no1

conformer	shape	energy above the lowest (eV)
1	C1-O2-C3-C4 179°; O2-C3-C4-C5 -2°; C5-C6-C7-C8 12°	0.000
2	C1-O2-C3-C4 71°; O2-C3-C4-C5 42°; C5-C6-C7-C8 177°	0.009
3	C1-O2-C3-C4 -65°; O2-C3-C4-C5 116°; C5-C6-C7-C8 168°	0.023
4	C1-O2-C3-C4 -177°; O2-C3-C4-C5 -100°; C5-C6-C7-C8 172°	0.041

C[C@@H]1CNC[C@@H](Cl)[C@@H]1[C@H](N)CO

conformer	shape	energy above the lowest (eV)
1	C6-C8-C9-N10 91°; C8-C9-N10-H25 69°; C8-C9-C11-O12 -172°; C9-C11-O12-H29 -44°; C1 on C2 axial; Cl7 on C6 equatorial; C9 on C8 equatorial; hydrogen bond O12-H···N10 2.22 Å	0.000
2	C6-C8-C9-N10 -49°; C8-C9-N10-H25 -171°; C8-C9-C11-O12 -171°; C9-C11-O12-H29 -171°; C1 on C2 axial; Cl7 on C6 equatorial; C9 on C8 equatorial	0.013
3	C6-C8-C9-N10 -49°; C8-C9-N10-H25 -174°; C8-C9-C11-O12 -55°; C9-C11-O12-H29 -64°; C1 on C2 axial; Cl7 on C6 equatorial; C9 on C8 equatorial	0.051
4	C6-C8-C9-N10 -178°; C8-C9-N10-H25 -48°; C8-C9-C11-O12 176°; C9-C11-O12-H29 -39°; C1 on C2 axial; Cl7 on C6 equatorial; C9 on C8 equatorial; hydrogen bond O12-H···N10 2.07 Å	0.078
5	C6-C8-C9-N10 -54°; C8-C9-N10-H25 -93°; C8-C9-C11-O12 79°; C9-C11-O12-H29 169°; C1 on C2 axial; Cl7 on C6 equatorial; C9 on C8 equatorial	0.080

C[C@@H]1CNC[C@@H](Cl)[C@H]1[C@H](N)CO

conformer	shape	energy above the lowest (eV)
1	C6-C8-C9-N10 -25°; C8-C9-N10-H25 63°; C8-C9-C11-O12 64°; C9-C11-O12-H29 42°; C1 on C2 equatorial; Cl7 on C6 axial; C9 on C8 equatorial; hydrogen bond O12-H···N10 2.20 Å	0.000
2	C6-C8-C9-N10 85°; C8-C9-N10-H25 175°; C8-C9-C11-O12 -54°; C9-C11-O12-H29 -171°; C1 on C2 equatorial; Cl7 on C6 axial; C9 on C8 equatorial	0.028
3	C6-C8-C9-N10 74°; C8-C9-N10-H25 -26°; C8-C9-C11-O12 80°; C9-C11-O12-H29 54°; C1 on C2 equatorial; Cl7 on C6 axial; C9 on C8 equatorial	0.043
4	C6-C8-C9-N10 -22°; C8-C9-N10-H25 68°; C8-C9-C11-O12 -179°; C9-C11-O12-H29 -98°; C1 on C2 equatorial; Cl7 on C6 axial; C9 on C8 equatorial	0.094
5	C6-C8-C9-N10 73°; C8-C9-N10-H25 49°; C8-C9-C11-O12 74°; C9-C11-O12-H29 150°; C1 on C2 equatorial; Cl7 on C6 axial; C9 on C8 equatorial	0.124